Computed heats of reaction (isolated molecules, 298.15 K, from a machine-learned potential, ±0.8 kcal/mol):

| reaction | heat of reaction (kcal/mol) | Gibbs energy of reaction (kcal/mol) |
| --- | --- | --- |
| Oc1nc2ccc(Cl)cc2[nH]1 + nitric acid, O[N+](=O)[O-] ⇌ O=[N+]([O-])c1cc(Cl)cc2[nH]c(O)nc12 + water, O | -25.0 | -23.6 |
| Oc1nc2ccc(Cl)cc2[nH]1 + nitric acid, O[N+](=O)[O-] ⇌ O=[N+]([O-])c1cc2nc(O)[nH]c2cc1Cl + water, O | -23.6 | -22.2 |
| Oc1nc2ccc(Cl)cc2[nH]1 + chlorine, ClCl ⇌ Oc1nc2c(Cl)cc(Cl)cc2[nH]1 + hydrogen chloride, Cl | -27.7 | -27.2 |
| Oc1nc2ccc(Cl)cc2[nH]1 + chlorine, ClCl ⇌ Oc1nc2ccc(Cl)c(Cl)c2[nH]1 + hydrogen chloride, Cl | -27.8 | -27.3 |
| CC(=O)Nc1cscc1C(=O)O + methylamine, CN ⇌ CNC(=O)c1cscc1NC(C)=O + water, O | -6.5 | -5.8 |
| CC(=O)Nc1cscc1C(=O)O + nitric acid, O[N+](=O)[O-] ⇌ CC(=O)Nc1c(C(=O)O)csc1[N+](=O)[O-] + water, O | -19.3 | -17.6 |
| CC(=O)Nc1cscc1C(=O)O + chlorine, ClCl ⇌ O=C(CCl)Nc1cscc1C(=O)O + hydrogen chloride, Cl | -25.8 | -24.6 |
| CC(=O)Nc1cscc1C(=O)O + chlorine, ClCl ⇌ CC(=O)Nc1csc(Cl)c1C(=O)O + hydrogen chloride, Cl | -21.9 | -21.4 |
| CC(=O)Nc1cscc1C(=O)O ⇌ CC(=O)Nc1ccsc1 + carbon dioxide, O=C=O | 0.8 | -10.5 |
| CC(=O)Nc1cscc1C(=O)O + methanol, CO ⇌ COC(=O)c1cscc1NC(C)=O + water, O | -5.0 | -3.8 |
| CC(=O)Nc1cscc1C(=O)O + nitric acid, O[N+](=O)[O-] ⇌ CC(=O)Nc1csc([N+](=O)[O-])c1C(=O)O + water, O | -16.1 | -14.9 |
| CC(=O)Nc1cscc1C(=O)O + chlorine, ClCl ⇌ CC(=O)Nc1c(C(=O)O)csc1Cl + hydrogen chloride, Cl | -19.1 | -18.8 |
| CC(=O)Nc1onc(C(CO)(CB(O)O)C(N)=O)c1C(C)(C)C + methane, C ⇌ ethane, CC + CC(C)(C)c1c(C(CO)(CB(O)O)C(N)=O)noc1NC=O | 11.9 | 10.5 |
| CC(=O)Nc1onc(C(CO)(CB(O)O)C(N)=O)c1C(C)(C)C + methane, C ⇌ CC(=O)Nc1onc(C(CB(O)O)C(N)=O)c1C(C)(C)C + ethanol, CCO | 2.9 | -1.3 |
| CC(=O)Nc1onc(C(CO)(CB(O)O)C(N)=O)c1C(C)(C)C ⇌ CC(=O)Nc1onc(C(C=O)(CB(O)O)C(N)=O)c1C(C)(C)C + hydrogen, [H][H] | 21.0 | 10.8 |
| CC(=O)Nc1onc(C(CO)(CB(O)O)C(N)=O)c1C(C)(C)C + chlorine, ClCl ⇌ CC(=O)Nc1onc(C(CO)(CB(O)O)C(N)=O)c1C(C)(C)CCl + hydrogen chloride, Cl | -26.1 | -26.7 |
| CC(=O)Nc1onc(C(CO)(CB(O)O)C(N)=O)c1C(C)(C)C + water, O ⇌ CC(=O)Nc1onc(C(CO)(CB(O)O)C(=O)O)c1C(C)(C)C + ammonia, N | 4.6 | 3.9 |
| CC(=O)Nc1onc(C(CO)(CB(O)O)C(N)=O)c1C(C)(C)C + water, O ⇌ acetic acid, CC(=O)O + CC(C)(C)c1c(C(CO)(CB(O)O)C(N)=O)noc1N | -2.1 | -3.8 |
| CC(=O)Nc1onc(C(CO)(CB(O)O)C(N)=O)c1C(C)(C)C + chlorine, ClCl ⇌ CC(=O)Nc1onc(C(CO)(C(N)=O)C(Cl)B(O)O)c1C(C)(C)C + hydrogen chloride, Cl | -26.5 | -26.2 |